Calculated geometry of O/N=C(\[SiH3])COC(F)(F)F, C3H6F3NO2Si (gas phase, Å, at the energy minimum):

16
O/N=C(\[SiH3])COC(F)(F)F C3H6F3NO2Si
O 2.4406 1.7047 0.9231
N 1.1248 1.7353 0.4565
C 0.7671 0.5779 0.0415
Si 1.8834 -0.9464 0.1011
C -0.6315 0.5216 -0.4876
O -1.3213 -0.4652 0.3038
C -2.5520 -0.7709 -0.1256
F -3.0670 -1.6679 0.6926
F -2.5520 -1.2807 -1.3632
F -3.3616 0.2932 -0.1526
H 2.5891 2.6067 1.2170
H 3.1420 -0.6642 -0.6056
H 2.1432 -1.3137 1.5010
H 1.1533 -2.0252 -0.5869
H -0.6409 0.2048 -1.5309
H -1.1172 1.4897 -0.3842

Rotational constants (GHz): 2.239, 0.537, 0.482